Bonds broken and formed, computed (isolated molecules, 298.15 K, bond dissociation enthalpies in kcal/mol, ±0.5 kcal/mol)

C=Cc1ccc(N)s1 + ClCl -> C=Cc1ccc(Cl)s1 + NCl
Broken: C-N in C=Cc1ccc(N)s1 105.3, Cl-Cl in ClCl 57.8
Formed: C-Cl in C=Cc1ccc(Cl)s1 97.9, N-Cl in NCl 61.3
ΔH = 163.1 - 159.2 = 3.9 kcal/mol